# Electron affinities of radicals (computed, isolated molecules, 298.15 K, ±2 kJ/mol)

radical,anion,electron affinity (kJ/mol)
CC(=O)c1nc2c(s1)OC[N]2,CC(=O)c1nc2c(s1)OC[N-]2,179
[CH2]C(=O)c1nc2c(s1)OCN2,[CH2-]C(=O)c1nc2c(s1)OCN2,225
[O]c1cncc(C2CC2)c1,[O-]c1cncc(C2CC2)c1,244
FC1=Cc2cccc(Cc3ccccc3)c2[N]1,Fc1cc2cccc(Cc3ccccc3)c2[n-]1,268
[C]#CC1CCN(SC)C1,[C-]#CC1CCN(SC)C1,312
COC(=O)c1ccc2cccc(C([O])=O)c2c1,COC(=O)c1ccc2cccc(C(=O)[O-])c2c1,368